Distorted molecules, calculated positions (bohr) and forces (hartree/bohr, ±0.00018). Atoms in the order of the SMILES, hydrogens last

C=C(C)/C=C\OCC(=C)OC(F)(F)F

Energy above the relaxed shape: 0.4386 hartree

atom,x (bohr),y (bohr),z (bohr),Fx (hartree/bohr),Fy (hartree/bohr),Fz (hartree/bohr)
C1,6.002,1.698,3.628,-0.0130,-0.0275,-0.1447
C2,3.772,1.951,2.185,0.1243,-0.0242,0.0413
C3,1.750,2.734,3.415,-0.1627,0.1495,0.0940
C4,3.475,1.198,-0.273,0.2489,-0.0607,0.1291
C5,2.392,1.250,-2.187,-0.2573,0.0004,-0.2381
O6,-0.522,2.171,-1.715,0.2282,0.1081,0.1484
C7,-2.299,1.460,-2.880,-0.0774,-0.1628,-0.1340
C8,-2.741,-1.373,-2.642,-0.0594,0.1003,0.1590
C9,-3.047,-3.219,-4.067,0.0107,-0.1435,0.0007
O10,-3.749,-1.179,0.107,0.0299,-0.0873,-0.0081
C11,-4.004,-3.562,1.650,-0.0240,-0.0017,-0.3648
F12,-2.183,-5.115,1.524,0.0296,-0.0454,-0.0276
F13,-6.484,-4.727,0.354,0.0643,0.0134,0.0461
F14,-4.258,-2.894,3.601,-0.0764,0.0915,0.3252
H15,5.742,2.024,5.462,0.0085,0.0138,0.0722
H16,7.708,0.980,2.501,-0.0217,0.0120,0.0327
H17,0.708,4.996,2.384,0.0330,-0.0621,0.0217
H18,-0.011,1.642,3.139,0.0102,0.0024,0.0102
H19,2.075,3.676,5.540,-0.0103,-0.0385,-0.0541
H20,5.449,0.186,-0.881,-0.0356,0.0208,0.0098
H21,2.164,0.376,-4.142,0.0242,0.0142,0.0316
H22,-1.965,1.198,-4.745,0.0141,0.0221,-0.0932
H23,-3.940,2.310,-2.774,-0.0836,0.0529,0.0199
H24,-2.498,-2.808,-5.905,0.0078,-0.0092,-0.0375
H25,-3.032,-5.359,-3.094,-0.0124,0.0613,-0.0397

Bond to hydrogen, length, relaxed length, force on H away from its neighbour:
C1–H15 1.881 2.042 0.0716
C1–H16 2.167 2.042 -0.0381
C3–H17 2.695 2.057 -0.0732
C3–H18 2.090 2.059 -0.0112
C3–H19 2.347 2.056 -0.0659
C4–H20 2.300 2.047 -0.0423
C5–H21 2.154 2.051 -0.0370
C7–H22 1.913 2.065 0.0903
C7–H23 1.851 2.056 0.0995
C9–H24 1.962 2.037 0.0354
C9–H25 2.351 2.034 -0.0723

O=CC(F)F

Energy above the relaxed shape: 0.0150 hartree

atom,x (bohr),y (bohr),z (bohr),Fx (hartree/bohr),Fy (hartree/bohr),Fz (hartree/bohr)
O1,3.109,0.729,1.487,0.0620,0.0667,0.0493
C2,1.520,-0.328,0.470,-0.0306,-0.1318,-0.0617
C3,-1.054,0.497,-0.219,-0.0252,0.0283,0.0011
F4,-2.803,-1.046,0.832,0.0073,-0.0002,-0.0008
F5,-1.365,0.410,-2.757,0.0048,-0.0025,0.0042
H6,1.894,-2.487,-0.201,-0.0112,0.0368,0.0095
H7,-1.335,2.420,0.448,-0.0071,0.0026,-0.0017

Bond to hydrogen, length, relaxed length, force on H away from its neighbour:
C2–H6 2.292 2.083 -0.0393
C3–H7 2.055 2.055 0.0029

CC(C)[C@H]1C=CCC[C@@H]1[S@](C)=O

Energy above the relaxed shape: 0.0347 hartree

atom,x (bohr),y (bohr),z (bohr),Fx (hartree/bohr),Fy (hartree/bohr),Fz (hartree/bohr)
C1,3.881,2.100,-1.596,-0.0023,0.0027,-0.0019
C2,1.735,0.692,-2.899,-0.0017,-0.0261,0.0265
C3,-0.198,2.307,-4.035,0.0784,0.0762,-0.0895
C4,0.228,-1.037,-1.093,0.0078,-0.0130,0.0090
C5,1.752,-3.308,-0.326,-0.0016,-0.0011,0.0020
C6,2.176,-4.039,2.048,0.0007,-0.0010,0.0000
C7,1.240,-2.595,4.295,0.0004,-0.0002,0.0004
C8,0.667,0.138,3.605,0.0002,-0.0003,-0.0002
C9,-0.903,0.343,1.195,0.0003,0.0004,0.0004
S10,-4.020,-1.000,1.886,-0.0001,0.0000,-0.0001
C11,-5.727,0.704,-0.508,-0.0002,0.0001,0.0003
O12,-4.864,0.084,4.333,0.0001,-0.0001,-0.0001
H13,5.106,0.812,-0.553,-0.0013,-0.0003,-0.0008
H14,5.030,3.093,-2.987,-0.0005,0.0002,-0.0003
H15,3.151,3.506,-0.277,0.0002,0.0002,0.0001
H16,2.573,-0.572,-4.305,-0.0028,0.0024,-0.0020
H17,-0.892,3.855,-3.014,-0.0173,0.0120,0.0242
H18,1.107,3.641,-5.658,-0.0343,-0.0314,0.0395
H19,-1.454,1.533,-5.347,-0.0260,-0.0204,-0.0081
H20,-1.340,-1.774,-2.239,0.0007,-0.0001,0.0001
H21,2.494,-4.434,-1.870,0.0001,-0.0001,-0.0001
H22,3.233,-5.760,2.383,0.0002,0.0003,0.0002
H23,-0.449,-3.509,5.062,-0.0001,0.0000,0.0001
H24,2.648,-2.651,5.801,-0.0003,0.0001,-0.0002
H25,2.437,1.148,3.301,-0.0001,-0.0001,0.0001
H26,-0.347,1.073,5.132,-0.0001,0.0001,0.0002
H27,-1.246,2.334,0.774,-0.0001,-0.0004,0.0004
H28,-4.990,0.274,-2.377,0.0000,-0.0001,0.0000
H29,-7.686,0.107,-0.368,-0.0002,-0.0001,0.0000
H30,-5.567,2.713,-0.088,0.0000,-0.0001,0.0000

Bond to hydrogen, length, relaxed length, force on H away from its neighbour:
C1–H13 2.061 2.061 -0.0010
C1–H14 2.059 2.059 0.0000
C1–H15 2.061 2.061 0.0001
C2–H16 2.068 2.068 -0.0012
C3–H17 1.980 2.063 0.0279
C3–H18 2.473 2.060 -0.0610
C3–H19 1.974 2.062 0.0299
C4–H20 2.077 2.077 -0.0005
C5–H21 2.050 2.050 0.0002
C6–H22 2.047 2.047 -0.0001
C7–H23 2.068 2.068 0.0001
C7–H24 2.062 2.062 -0.0004
C8–H25 2.060 2.060 -0.0001
C8–H26 2.058 2.058 0.0002
C9–H27 2.064 2.064 -0.0005
C11–H28 2.055 2.055 0.0000
C11–H29 2.053 2.053 0.0002
C11–H30 2.059 2.059 -0.0001

CS/C=C\C=C\CC(=O)O

Energy above the relaxed shape: 0.0442 hartree

atom,x (bohr),y (bohr),z (bohr),Fx (hartree/bohr),Fy (hartree/bohr),Fz (hartree/bohr)
C1,1.858,-3.608,7.771,-0.0761,-0.0411,-0.0716
S2,2.210,-2.394,4.489,0.0086,-0.0064,0.0233
C3,-0.882,-2.597,3.501,-0.0053,0.0278,-0.0270
C4,-1.741,-1.234,1.491,-0.0347,-0.0137,-0.0079
C5,-0.348,0.479,-0.231,-0.0439,-0.0465,0.0507
C6,-1.393,1.493,-2.221,0.0045,0.0155,-0.0133
C7,0.094,3.215,-3.815,0.0085,0.0609,-0.0097
C8,-0.119,2.571,-6.606,0.0844,0.0896,0.0444
O9,-1.441,1.213,-7.644,-0.0628,-0.0665,-0.0409
O10,1.626,4.102,-7.899,-0.0215,-0.0341,-0.0313
H11,0.993,-5.597,7.521,0.0166,0.0310,0.0091
H12,0.607,-2.500,8.846,-0.0123,0.0170,0.0122
H13,3.593,-3.705,8.467,0.0743,-0.0051,0.0337
H14,-2.207,-3.764,4.484,-0.0014,-0.0070,0.0071
H15,-3.816,-1.583,1.033,0.0293,0.0062,0.0037
H16,1.416,0.839,0.474,0.0498,0.0148,0.0031
H17,-3.339,1.120,-2.663,-0.0034,-0.0016,-0.0054
H18,-0.673,5.354,-3.702,0.0117,-0.0458,-0.0033
H19,2.191,3.536,-3.281,-0.0360,-0.0151,-0.0072
H20,1.372,3.432,-9.672,0.0100,0.0200,0.0304

Bond to hydrogen, length, relaxed length, force on H away from its neighbour:
C1–H11 2.183 2.056 -0.0359
C1–H12 1.987 2.054 0.0238
C1–H13 1.872 2.053 0.0817
C3–H14 2.021 2.046 0.0084
C4–H15 2.153 2.047 -0.0300
C5–H16 1.933 2.051 0.0493
C6–H17 2.030 2.047 0.0047
C7–H18 2.275 2.067 -0.0472
C7–H19 2.188 2.058 -0.0385
O10–H20 1.912 1.825 -0.0365

CCCN(C=O)CC(=O)OC

Energy above the relaxed shape: 0.0100 hartree

atom,x (bohr),y (bohr),z (bohr),Fx (hartree/bohr),Fy (hartree/bohr),Fz (hartree/bohr)
C1,-3.500,-1.142,3.530,0.0407,0.0782,-0.0195
C2,-2.388,-2.937,1.679,-0.0023,-0.0212,-0.0033
C3,-2.951,-2.310,-1.074,-0.0005,0.0017,0.0008
N4,-1.635,-0.094,-2.016,-0.0005,-0.0002,0.0001
C5,-2.779,2.186,-2.232,0.0000,0.0002,0.0001
O6,-1.700,4.103,-2.895,-0.0002,0.0000,0.0000
C7,1.020,-0.198,-2.583,0.0004,-0.0002,-0.0001
C8,2.653,0.992,-0.550,-0.0002,0.0003,0.0002
O9,1.987,1.480,1.565,0.0001,-0.0002,0.0000
O10,4.989,1.377,-1.436,0.0003,0.0000,-0.0002
C11,6.693,2.490,0.351,-0.0003,0.0002,0.0002
H12,-5.459,-0.780,3.300,-0.0204,-0.0054,-0.0004
H13,-2.548,0.870,3.136,-0.0198,-0.0396,0.0086
H14,-3.008,-1.471,5.445,0.0004,-0.0107,0.0169
H15,-3.221,-4.781,2.084,0.0029,-0.0049,-0.0051
H16,-0.350,-3.132,1.935,-0.0010,0.0016,0.0014
H17,-4.971,-1.962,-1.305,-0.0001,0.0000,-0.0001
H18,-2.466,-3.905,-2.290,0.0001,0.0002,0.0008
H19,-4.804,2.125,-1.770,0.0003,0.0001,-0.0001
H20,1.403,0.785,-4.349,0.0000,0.0000,0.0001
H21,1.594,-2.164,-2.796,-0.0001,0.0000,0.0000
H22,5.981,4.318,0.956,0.0000,-0.0001,0.0000
H23,8.473,2.695,-0.638,0.0001,-0.0001,-0.0002
H24,6.905,1.270,1.990,0.0000,-0.0001,0.0000

Bond to hydrogen, length, relaxed length, force on H away from its neighbour:
C1–H12 2.005 2.063 0.0190
C1–H13 2.260 2.056 -0.0451
C1–H14 2.004 2.057 0.0180
C2–H15 2.064 2.064 0.0022
C2–H16 2.063 2.063 -0.0010
C3–H17 2.063 2.063 0.0001
C3–H18 2.063 2.063 -0.0006
C5–H19 2.078 2.078 -0.0003
C7–H20 2.057 2.057 -0.0001
C7–H21 2.059 2.059 0.0000
C11–H22 2.053 2.053 -0.0001
C11–H23 2.047 2.047 0.0002
C11–H24 2.054 2.054 0.0001

C=C(C)[SiH2]Cc1ccc([N+](=O)[O-])cc1

Energy above the relaxed shape: 0.2216 hartree

atom,x (bohr),y (bohr),z (bohr),Fx (hartree/bohr),Fy (hartree/bohr),Fz (hartree/bohr)
C1,2.502,-5.310,2.755,-0.0897,-0.0872,-0.0610
C2,0.471,-3.723,2.808,0.0750,-0.0057,-0.0084
C3,1.192,-1.199,3.883,-0.0969,-0.1044,0.0933
Si4,-2.271,-4.351,0.829,-0.0214,-0.0105,0.0081
C5,-1.846,-2.868,-2.445,-0.0820,0.1569,0.1784
C6,-1.264,0.001,-2.095,0.0853,-0.0389,-0.0343
C7,-2.978,1.907,-1.670,-0.0134,-0.1156,-0.0002
C8,-1.996,4.134,-1.383,-0.0298,0.1848,0.0303
C9,0.414,4.825,-1.777,0.0081,0.0314,0.0219
N10,1.433,7.515,-1.439,-0.0186,-0.0674,-0.0193
O11,-0.103,9.068,-0.944,-0.0262,0.0405,0.0145
O12,3.644,7.810,-1.852,0.0236,0.0086,0.0006
C13,2.092,2.951,-2.172,0.1623,0.2306,-0.0089
C14,1.618,0.783,-2.458,-0.1446,-0.3229,-0.0329
H15,2.217,-7.400,1.761,-0.0001,0.0514,0.0221
H16,4.241,-5.481,3.533,0.0522,0.0234,0.0307
H17,2.900,-1.243,4.649,0.0764,-0.0079,0.0354
H18,-0.203,-1.002,5.477,0.0132,0.0146,-0.0120
H19,1.154,0.196,2.782,-0.0156,0.1141,-0.0950
H20,-4.503,-3.038,2.207,0.0130,-0.0094,-0.0151
H21,-2.809,-7.256,0.667,0.0054,0.0259,-0.0007
H22,-3.699,-2.829,-2.867,-0.0689,-0.0066,-0.0292
H23,-0.963,-3.894,-3.474,0.1218,-0.1160,-0.1338
H24,-4.890,1.376,-1.280,-0.0102,0.0064,-0.0017
H25,-3.206,5.928,-0.823,0.0172,-0.0419,-0.0124
H26,4.117,3.392,-2.630,-0.0190,0.0106,0.0113
H27,2.858,-0.877,-3.141,-0.0171,0.0352,0.0183

Bond to hydrogen, length, relaxed length, force on H away from its neighbour:
C1–H15 2.332 2.046 -0.0555
C1–H16 1.913 2.051 0.0579
C3–H17 1.872 2.060 0.0844
C3–H18 2.127 2.062 -0.0163
C3–H19 1.778 2.063 0.1487
Si4–H20 2.933 2.796 -0.0212
Si4–H21 2.959 2.793 -0.0264
C5–H22 1.901 2.063 0.0735
C5–H23 1.700 2.060 0.2142
C7–H24 2.022 2.044 0.0076
C8–H25 2.235 2.038 -0.0460
C13–H26 2.122 2.038 -0.0184
C14–H27 2.182 2.044 -0.0422